Proton affinities of Nc1cc(O)ncn1, computed (isolated molecules, 298.15 K, ±1.9 kJ/mol):

| ion formed | atom | proton affinity (kJ/mol) |
| --- | --- | --- |
| Nc1cc(O)[nH+]cn1 | N | 927.2 |
| Nc1cc(O)nc[nH+]1 | N | 920.7 |
| [NH3+]c1cc(O)ncn1 | N | 833.0 |
| Nc1cc([OH2+])ncn1 | O | 727.5 |